Geometry, computed (gas phase, Å, at the energy minimum)

24
C9H10N2O2S
S 2.20 0.77 -0.09
C -1.28 0.43 -2.05
H 1.35 2.57 0.89
H -1.90 1.03 -2.70
N -1.37 -2.91 -0.47
C -0.07 0.93 -1.60
O 2.75 1.68 -1.03
C 1.08 1.06 2.32
N 1.75 1.69 1.19
H 0.28 1.91 -1.89
C -0.38 0.99 2.18
C -0.92 -1.65 -0.87
C -1.71 -0.84 -1.69
H 0.94 -1.76 0.23
H -0.64 -3.54 -0.18
H -2.63 0.92 1.93
O 2.94 -0.33 0.44
C 0.70 0.12 -0.77
H 1.51 0.07 2.44
C -1.57 0.96 2.05
H 1.33 1.63 3.22
C 0.30 -1.16 -0.41
H -2.02 -3.35 -1.10
H -2.66 -1.22 -2.05
SMILES: C#CCNS(=O)(=O)c1cccc(N)c1